**Calculated effects of one substituent (gas phase, 298.15 K, ±1.9 kJ/mol)**

Bond dissociation enthalpy:

substituent                molecule                   product                           bond dissociation enthalpy (kJ/mol)
ethyl                      CCC(O)CSC                  CC[CH]CSC + [OH]                  403.6
trimethylsilyl             CSCC(O)[Si](C)(C)C         CSC[CH][Si](C)(C)C + [OH]         377.7
4-(trifluoromethyl)phenyl  CSCC(O)c1ccc(C(F)(F)F)cc1  CSC[CH]c1ccc(C(F)(F)F)cc1 + [OH]  352.7
allyl                      C=CCC(O)CSC                C=CC[CH]CSC + [OH]                402.9
carboxymethyl              CSCC(O)CC(=O)O             CSC[CH]CC(=O)O + [OH]             403.5

Deprotonation enthalpy:

substituent      molecule            product                deprotonation enthalpy (kJ/mol)
aminomethyl      NCCNC(=O)CCN        NCC[N-]C(=O)CCN        1479.2
formyl           NCCC(=O)NCC=O       NCCC(=O)[N-]CC=O       1469.1
isopropyl        CC(C)CNC(=O)CCN     CC(C)C[N-]C(=O)CCN     1495.0
vinyl            C=CCNC(=O)CCN       C=CC[N-]C(=O)CCN       1485.7
trifluoromethyl  NCCC(=O)NCC(F)(F)F  NCCC(=O)[N-]CC(F)(F)F  1450.7